# Conformers, computed (gas phase, atoms numbered as in the SMILES, hydrogens last, ±0.4 kJ/mol)

## C[C@@H]1[C@H](CN)[C@@H]2OCO[C@@H](C(=O)N3C[C@@H]3Br)[C@]2(O)C[C@H]1O

| conformer | shape | energy above the lowest (kJ/mol) |
| --- | --- | --- |
| 1 | C2-C3-C4-N5 169°; C3-C4-N5-H29 68°; O9-C10-C11-O12 55°; C10-C11-N13-C14 -143°; C10-C17-O18-H38 -159°; C1 on C2 axial; C4 on C3 equatorial; O7 on C6 axial; C10 on C17 equatorial; O18 on C17 axial; O21 on C20 axial; C3 on C6 equatorial; C11 on C10 axial; O18 on C17 equatorial; C19 on C17 axial; hydrogen bond O18-H···O21 1.88 Å | 0.00 |
| 2 | C2-C3-C4-N5 -65°; C3-C4-N5-H29 -53°; O9-C10-C11-O12 55°; C10-C11-N13-C14 -143°; C10-C17-O18-H38 -153°; C1 on C2 axial; C4 on C3 equatorial; O7 on C6 axial; C10 on C17 equatorial; O18 on C17 axial; O21 on C20 axial; C3 on C6 equatorial; C11 on C10 axial; O18 on C17 equatorial; C19 on C17 axial; hydrogen bond N5-H···O7 2.20 Å; hydrogen bond O18-H···O21 1.86 Å | 4.75 |
| 3 | C2-C3-C4-N5 170°; C3-C4-N5-H29 69°; O9-C10-C11-O12 108°; C10-C11-N13-C14 61°; C10-C17-O18-H38 62°; C1 on C2 axial; C4 on C3 equatorial; O7 on C6 axial; C10 on C17 equatorial; O18 on C17 axial; O21 on C20 axial; C3 on C6 equatorial; C11 on C10 axial; O18 on C17 equatorial; C19 on C17 axial; hydrogen bond O18-H···O12 2.02 Å; hydrogen bond O21-H···O18 1.94 Å | 8.90 |
| 4 | C2-C3-C4-N5 57°; C3-C4-N5-H29 53°; O9-C10-C11-O12 126°; C10-C11-N13-C14 69°; C10-C17-O18-H38 57°; C1 on C2 axial; C4 on C3 equatorial; O7 on C6 axial; C10 on C17 equatorial; O18 on C17 axial; O21 on C20 axial; C3 on C6 equatorial; C11 on C10 axial; O18 on C17 equatorial; C19 on C17 axial; hydrogen bond O18-H···O12 1.91 Å; hydrogen bond O21-H···O18 1.93 Å | 9.24 |
| 5 | C2-C3-C4-N5 172°; C3-C4-N5-H29 83°; O9-C10-C11-O12 144°; C10-C11-N13-C14 -48°; C10-C17-O18-H38 51°; C1 on C2 axial; C4 on C3 equatorial; O7 on C6 axial; C10 on C17 equatorial; O18 on C17 axial; O21 on C20 axial; C3 on C6 equatorial; C11 on C10 axial; O18 on C17 equatorial; C19 on C17 axial; hydrogen bond O18-H···O12 1.85 Å; hydrogen bond O21-H···O18 1.91 Å | 9.42 |

## CC(=O)NCC(=O)Cc1ccc(C(F)(F)F)cc1

| conformer | shape | energy above the lowest (kJ/mol) |
| --- | --- | --- |
| 1 | C1-C2-N4-C5 -177°; C2-N4-C5-C6 173°; N4-C5-C6-O7 -4°; C5-C6-C8-C9 -88°; C6-C8-C9-C10 109° | 0.00 |
| 2 | C1-C2-N4-C5 -180°; C2-N4-C5-C6 179°; N4-C5-C6-O7 5°; C5-C6-C8-C9 81°; C6-C8-C9-C10 68° | 0.15 |
| 3 | C1-C2-N4-C5 176°; C2-N4-C5-C6 -171°; N4-C5-C6-O7 5°; C5-C6-C8-C9 87°; C6-C8-C9-C10 -110° | 0.24 |
| 4 | C1-C2-N4-C5 179°; C2-N4-C5-C6 93°; N4-C5-C6-O7 133°; C5-C6-C8-C9 85°; C6-C8-C9-C10 -129° | 1.49 |
| 5 | C1-C2-N4-C5 179°; C2-N4-C5-C6 -179°; N4-C5-C6-O7 0°; C5-C6-C8-C9 180°; C6-C8-C9-C10 -91° | 3.64 |